# Conformers, computed (gas phase, atoms numbered as in the SMILES, hydrogens last, machine-learned potential, ±0.004 eV)

## CC(=O)c1nc(/C(=N\c2nnn[nH]2)NOC(F)F)nc2scnc12

| conformer | shape | ΔE (eV) |
| --- | --- | --- |
| 1 | C1-C2-C4-N5 -37°; N5-C6-C7-N8 34°; C7-N8-C9-N10 48°; C6-C7-N14-O15 -159°; C7-N14-O15-C16 -106° | 0.000 |
| 2 | C1-C2-C4-N5 -144°; N5-C6-C7-N8 144°; C7-N8-C9-N10 -49°; C6-C7-N14-O15 161°; C7-N14-O15-C16 117° | 0.017 |
| 3 | C1-C2-C4-N5 34°; N5-C6-C7-N8 -30°; C7-N8-C9-N10 -51°; C6-C7-N14-O15 -162°; C7-N14-O15-C16 -100° | 0.056 |
| 4 | C1-C2-C4-N5 -140°; N5-C6-C7-N8 143°; C7-N8-C9-N10 -49°; C6-C7-N14-O15 162°; C7-N14-O15-C16 114° | 0.088 |
| 5 | C1-C2-C4-N5 -42°; N5-C6-C7-N8 138°; C7-N8-C9-N10 -46°; C6-C7-N14-O15 162°; C7-N14-O15-C16 114° | 0.115 |

## CC(=O)c1nc(C(=O)O)c(NC(=O)c2ccccc2)cc1C(N)=O

| conformer | shape | ΔE (eV) |
| --- | --- | --- |
| 1 | C1-C2-C4-N5 115°; N5-C6-C7-O8 -180°; C6-C7-O9-H28 1°; C6-C10-N11-C12 -173°; C10-N11-C12-O13 -2°; hydrogen bond O9-H···N5 1.93 Å; hydrogen bond N11-H···O8 1.84 Å | 0.000 |
| 2 | C1-C2-C4-N5 26°; N5-C6-C7-O8 -177°; C6-C7-O9-H28 -180°; C6-C10-N11-C12 171°; C10-N11-C12-O13 -1°; hydrogen bond N11-H···O8 1.82 Å | 0.094 |
| 3 | C1-C2-C4-N5 -26°; N5-C6-C7-O8 180°; C6-C7-O9-H28 180°; C6-C10-N11-C12 -174°; C10-N11-C12-O13 -3°; hydrogen bond N11-H···O8 1.82 Å | 0.095 |
| 4 | C1-C2-C4-N5 27°; N5-C6-C7-O8 -176°; C6-C7-O9-H28 -1°; C6-C10-N11-C12 173°; C10-N11-C12-O13 153°; hydrogen bond O9-H···N5 1.95 Å; hydrogen bond N11-H···O8 1.93 Å; hydrogen bond N23-H···O3 1.80 Å | 0.204 |
| 5 | C1-C2-C4-N5 32°; N5-C6-C7-O8 -12°; C6-C7-O9-H28 179°; C6-C10-N11-C12 -177°; C10-N11-C12-O13 4°; hydrogen bond N23-H···O3 1.82 Å | 0.307 |

## CC(=O)c1nc(C(=O)OC(F)(F)F)n(C(=O)Nc2ccncn2)n1

| conformer | shape | ΔE (eV) |
| --- | --- | --- |
| 1 | C1-C2-C4-N5 1°; N5-C6-C7-O8 -72°; C6-C7-O9-C10 178°; C7-O9-C10-F11 -178°; C6-N14-C15-O16 -2° | 0.000 |
| 2 | C1-C2-C4-N5 -177°; N5-C6-C7-O8 76°; C6-C7-O9-C10 -178°; C7-O9-C10-F11 178°; C6-N14-C15-O16 1° | 0.035 |

## CC(=O)c1nc(C)cnc1Nc1cnn[nH]1

| conformer | shape | ΔE (eV) |
| --- | --- | --- |
| 1 | C1-C2-C4-N5 -1°; N9-C10-N11-C12 2°; C10-N11-C12-C13 178°; hydrogen bond N11-H···O3 1.84 Å; hydrogen bond N16-H···N9 2.14 Å | 0.000 |
| 2 | C1-C2-C4-N5 0°; N9-C10-N11-C12 -1°; C10-N11-C12-C13 -179°; hydrogen bond N11-H···O3 1.83 Å; hydrogen bond N16-H···N9 2.14 Å | 0.015 |
| 3 | C1-C2-C4-N5 0°; N9-C10-N11-C12 -1°; C10-N11-C12-C13 -1°; hydrogen bond N11-H···O3 1.82 Å | 0.153 |
| 4 | C1-C2-C4-N5 -1°; N9-C10-N11-C12 0°; C10-N11-C12-C13 1°; hydrogen bond N11-H···O3 1.82 Å | 0.166 |